Conformers, calculated (gas phase, atoms numbered as in the SMILES, hydrogens last, ±0.4 kJ/mol):

c1nncc2c1CCCCC2:

{"conformer": "1", "shape": "differs in other angles", "energy_above_the_lowest_kj_per_mol": 0.00}
{"conformer": "2", "shape": "differs in other angles", "energy_above_the_lowest_kj_per_mol": 11.48}
{"conformer": "3", "shape": "differs in other angles", "energy_above_the_lowest_kj_per_mol": 14.70}

CN(C)C/N=C\CCl:

{"conformer": "1", "shape": "C1-N2-C4-N5 62°; N2-C4-N5-C6 -177°; N5-C6-C7-Cl8 178°", "energy_above_the_lowest_kj_per_mol": 0.00}
{"conformer": "2", "shape": "C1-N2-C4-N5 -66°; N2-C4-N5-C6 -61°; N5-C6-C7-Cl8 -147°", "energy_above_the_lowest_kj_per_mol": 1.53}
{"conformer": "3", "shape": "C1-N2-C4-N5 62°; N2-C4-N5-C6 169°; N5-C6-C7-Cl8 -92°", "energy_above_the_lowest_kj_per_mol": 2.38}
{"conformer": "4", "shape": "C1-N2-C4-N5 -175°; N2-C4-N5-C6 173°; N5-C6-C7-Cl8 179°", "energy_above_the_lowest_kj_per_mol": 5.00}
{"conformer": "5", "shape": "C1-N2-C4-N5 -177°; N2-C4-N5-C6 64°; N5-C6-C7-Cl8 -124°", "energy_above_the_lowest_kj_per_mol": 6.72}

O=C/C=C/OCCO:

{"conformer": "1", "shape": "O1-C2-C3-C4 180°; C3-C4-O5-C6 0°; C4-O5-C6-C7 -179°; O5-C6-C7-O8 64°; C6-C7-O8-H16 -60°", "energy_above_the_lowest_kj_per_mol": 0.00}
{"conformer": "2", "shape": "O1-C2-C3-C4 180°; C3-C4-O5-C6 0°; C4-O5-C6-C7 -83°; O5-C6-C7-O8 -63°; C6-C7-O8-H16 59°", "energy_above_the_lowest_kj_per_mol": 6.38}
{"conformer": "3", "shape": "O1-C2-C3-C4 1°; C3-C4-O5-C6 0°; C4-O5-C6-C7 -178°; O5-C6-C7-O8 64°; C6-C7-O8-H16 -60°", "energy_above_the_lowest_kj_per_mol": 7.14}
{"conformer": "4", "shape": "O1-C2-C3-C4 180°; C3-C4-O5-C6 0°; C4-O5-C6-C7 -179°; O5-C6-C7-O8 72°; C6-C7-O8-H16 -171°", "energy_above_the_lowest_kj_per_mol": 7.37}
{"conformer": "5", "shape": "O1-C2-C3-C4 -180°; C3-C4-O5-C6 0°; C4-O5-C6-C7 180°; O5-C6-C7-O8 -180°; C6-C7-O8-H16 -180°", "energy_above_the_lowest_kj_per_mol": 7.69}

O=C/C=C\OCCO:

{"conformer": "1", "shape": "O1-C2-C3-C4 -179°; C3-C4-O5-C6 -170°; C4-O5-C6-C7 -168°; O5-C6-C7-O8 64°; C6-C7-O8-H16 -60°", "energy_above_the_lowest_kj_per_mol": 0.00}
{"conformer": "2", "shape": "O1-C2-C3-C4 180°; C3-C4-O5-C6 175°; C4-O5-C6-C7 174°; O5-C6-C7-O8 -64°; C6-C7-O8-H16 59°", "energy_above_the_lowest_kj_per_mol": 0.11}
{"conformer": "3", "shape": "O1-C2-C3-C4 179°; C3-C4-O5-C6 -174°; C4-O5-C6-C7 84°; O5-C6-C7-O8 -71°; C6-C7-O8-H16 165°", "energy_above_the_lowest_kj_per_mol": 2.05}
{"conformer": "4", "shape": "O1-C2-C3-C4 16°; C3-C4-O5-C6 -138°; C4-O5-C6-C7 81°; O5-C6-C7-O8 57°; C6-C7-O8-H16 -60°; hydrogen bond O8-H···O1 2.04 Å", "energy_above_the_lowest_kj_per_mol": 3.83}
{"conformer": "5", "shape": "O1-C2-C3-C4 180°; C3-C4-O5-C6 -167°; C4-O5-C6-C7 82°; O5-C6-C7-O8 -180°; C6-C7-O8-H16 -176°", "energy_above_the_lowest_kj_per_mol": 7.82}

C/C(=C\C1CC1)S(C)(=O)=O:

{"conformer": "1", "shape": "C2-C3-C4-C5 -147°; C1-C2-S7-C8 72°", "energy_above_the_lowest_kj_per_mol": 0.00}
{"conformer": "2", "shape": "C2-C3-C4-C5 132°; C1-C2-S7-C8 -73°", "energy_above_the_lowest_kj_per_mol": 12.11}
{"conformer": "3", "shape": "C2-C3-C4-C5 35°; C1-C2-S7-C8 -73°", "energy_above_the_lowest_kj_per_mol": 15.88}

F[C@H]1C[C@H]1/C=C/c1ccco1:

{"conformer": "1", "shape": "C3-C4-C5-C6 -142°; C5-C6-C7-C8 180°", "energy_above_the_lowest_kj_per_mol": 0.00}
{"conformer": "2", "shape": "C3-C4-C5-C6 -143°; C5-C6-C7-C8 4°", "energy_above_the_lowest_kj_per_mol": 4.78}
{"conformer": "3", "shape": "C3-C4-C5-C6 -23°; C5-C6-C7-C8 -178°", "energy_above_the_lowest_kj_per_mol": 6.33}
{"conformer": "4", "shape": "C3-C4-C5-C6 148°; C5-C6-C7-C8 2°", "energy_above_the_lowest_kj_per_mol": 18.19}